Electron affinities of radicals, calculated (isolated molecules, 298.15 K, ±2 kJ/mol):

radical             anion                electron affinity (kJ/mol)
[C]#CC1(S)CC(F)CO1  [C-]#CC1(S)CC(F)CO1  335
C#CC1([S])CC(F)CO1  C#CC1([S-])CC(F)CO1  266